# Conformers (calculated, isolated molecules, atoms numbered as in the SMILES, hydrogens last, machine-learned potential, ±0.1 kcal/mol)

## C[C@@H]1CS[C@@H](F)[C@H](N(C)N)C1

| conformer | shape | ΔE (kcal/mol) |
| --- | --- | --- |
| 1 | C5-C7-N8-C9 80°; C7-N8-N10-H23 95°; C1 on C2 equatorial; F6 on C5 equatorial; N8 on C7 equatorial | 0.00 |
| 2 | C5-C7-N8-C9 65°; C7-N8-N10-H23 -146° | 1.48 |
| 3 | C5-C7-N8-C9 50°; C7-N8-N10-H23 -84°; C1 on C2 axial; F6 on C5 axial; N8 on C7 axial | 1.94 |
| 4 | C5-C7-N8-C9 58°; C7-N8-N10-H23 46° | 2.89 |

## C[C@@H]1CS[C@H](F)[C@@H](N(C)N)C1

| conformer | shape | ΔE (kcal/mol) |
| --- | --- | --- |
| 1 | C5-C7-N8-C9 175°; C7-N8-N10-H23 157°; C1 on C2 equatorial; F6 on C5 axial; N8 on C7 axial | 0.00 |
| 2 | C5-C7-N8-C9 -81°; C7-N8-N10-H23 149°; C1 on C2 axial; F6 on C5 equatorial; N8 on C7 equatorial | 2.42 |
| 3 | C5-C7-N8-C9 -66°; C7-N8-N10-H23 -98° | 3.16 |
| 4 | C5-C7-N8-C9 85°; C7-N8-N10-H23 -47°; C1 on C2 equatorial; F6 on C5 axial; N8 on C7 axial | 4.10 |
| 5 | C5-C7-N8-C9 179°; C7-N8-N10-H23 -82° | 5.08 |

## C[C@@H]1CS[C@@H](F)C[C@@H]1CS[C@@]12C[C@@H](C(=O)O)S[C@@H]1CCCN2

| conformer | shape | ΔE (kcal/mol) |
| --- | --- | --- |
| 1 | C7-C8-C9-S10 -180°; C8-C9-S10-C11 -98°; C9-S10-C11-C12 -69°; C12-C13-C14-O15 13°; C13-C14-O16-H38 -177°; C1 on C2 axial; F6 on C5 axial; C9 on C8 equatorial; S10 on C11 axial; C12 on C11 equatorial; S17 on C18 axial | 0.00 |
| 2 | C7-C8-C9-S10 -66°; C8-C9-S10-C11 153°; C9-S10-C11-C12 -67°; C12-C13-C14-O15 15°; C13-C14-O16-H38 -177° | 4.36 |
| 3 | C7-C8-C9-S10 50°; C8-C9-S10-C11 68°; C9-S10-C11-C12 42°; C12-C13-C14-O15 11°; C13-C14-O16-H38 -177° | 4.61 |
| 4 | C7-C8-C9-S10 71°; C8-C9-S10-C11 -175°; C9-S10-C11-C12 69°; C12-C13-C14-O15 17°; C13-C14-O16-H38 -177° | 5.62 |
| 5 | C7-C8-C9-S10 -66°; C8-C9-S10-C11 140°; C9-S10-C11-C12 -65°; C12-C13-C14-O15 131°; C13-C14-O16-H38 -178° | 6.70 |